Relaxed molecules, calculated positions (nm). Atoms in no particular order

27
C10H14O2S
H 0.1519 -0.2496 0.0897
H -0.2112 -0.4397 0.0850
C 0.0558 -0.2172 0.0491
H -0.2741 0.1349 -0.0032
C -0.0522 -0.3028 0.1080
O -0.2040 -0.0457 0.0755
H -0.0616 -0.3007 0.2161
H 0.1283 -0.0156 0.0416
C -0.0843 0.1463 0.0185
H -0.0751 0.1750 0.1241
C -0.0827 -0.0064 0.0116
H -0.2124 -0.1411 0.0683
C 0.1392 0.2708 -0.0041
H 0.0599 -0.2332 -0.0589
H 0.2395 0.2984 -0.3232
H -0.1291 -0.3835 -0.0709
H 0.3244 0.3633 -0.0833
C 0.2322 0.3113 -0.1037
C 0.0294 0.2080 -0.0558
H 0.0328 -0.0502 0.1855
C -0.1357 -0.3790 0.0371
H 0.1523 0.2877 0.1018
O -0.2058 0.1944 -0.0357
H -0.0860 -0.0349 -0.0943
C 0.0395 -0.0676 0.0778
C 0.1905 0.2781 -0.2294
S 0.0388 0.1989 -0.2273

Bonds of each atom but hydrogen, with their lengths:
C3: H1 0.1092, C5 0.1499, H14 0.1093, C25 0.1532
C5: C3 0.1499, H7 0.1085, C21 0.1334
O6: C11 0.1426, H12 0.0960
C9: H10 0.1098, C11 0.1529, C19 0.1492, O23 0.1415
C11: O6 0.1426, C9 0.1529, H24 0.1097, C25 0.1519
C13: C18 0.1422, C19 0.1366, H22 0.1080
C18: C13 0.1422, H17 0.1078, C26 0.1365
C19: C9 0.1492, C13 0.1366, S27 0.1720
C21: H2 0.1081, C5 0.1334, H16 0.1083
O23: H4 0.0962, C9 0.1415
C25: C3 0.1532, H8 0.1091, C11 0.1519, H20 0.1093
C26: H15 0.1078, C18 0.1365, S27 0.1711
S27: C19 0.1720, C26 0.1711

Double bond: C5=C21
Aromatic bonds: C13:C18, C13:C19, C18:C26, C19:S27, C26:S27

C11 [C@@H]: H24, O6, C9 clockwise seen from C25
C9 [C@H]: H10, O23, C19 anticlockwise seen from C11

SMILES: C=CCC[C@@H](O)[C@H](O)c1cccs1

Atoms in the order of the SMILES: C21, C5, C3, C25, C11, O6, C9, O23, C19, C13, C18, C26, S27


28
C10H15BO2
H 0.2995 -0.1302 0.0024
H 0.1258 0.2658 0.0652
O 0.2957 -0.0399 0.2863
O 0.0766 0.0431 0.2819
C 0.1226 0.1674 0.0198
H -0.1147 -0.1495 -0.1875
C -0.1611 -0.0951 0.0161
H -0.3755 -0.0243 0.0375
C 0.2222 -0.0570 -0.0176
C 0.1325 -0.0802 -0.1136
H 0.2683 -0.0658 0.3746
H 0.0245 0.0348 -0.2556
H 0.1387 -0.1722 -0.1706
H -0.0372 0.2219 -0.1029
H -0.3503 -0.1631 -0.0698
C -0.2487 0.0148 -0.1464
H -0.2960 0.0091 -0.2442
B 0.1957 0.0227 0.2187
C 0.0310 0.1427 -0.0744
H -0.1342 -0.1925 0.0561
C 0.2222 0.0666 0.0682
H 0.0131 0.0866 0.2246
H -0.2415 0.1193 -0.1162
C -0.1143 -0.0588 -0.1264
H 0.3228 0.1101 0.0663
C 0.0195 0.0125 -0.1482
C -0.3060 -0.0713 -0.0316
H -0.1309 -0.0178 0.0869

Bonds of each atom but hydrogen, with their lengths:
O3: H11 0.0960, B18 0.1360
O4: B18 0.1364, H22 0.0960
C5: H2 0.1084, C19 0.1337, C21 0.1497
C7: H20 0.1087, C24 0.1543, C27 0.1544, H28 0.1091
C9: H1 0.1083, C10 0.1334, C21 0.1505
C10: C9 0.1334, H13 0.1084, C26 0.1502
C16: H17 0.1088, H23 0.1090, C24 0.1545, C27 0.1545
B18: O3 0.1360, O4 0.1364, C21 0.1590
C19: C5 0.1337, H14 0.1083, C26 0.1501
C21: C5 0.1497, C9 0.1505, B18 0.1590, H25 0.1096
C24: H6 0.1094, C7 0.1543, C16 0.1545, C26 0.1532
C26: C10 0.1502, H12 0.1098, C19 0.1501, C24 0.1532
C27: C7 0.1544, H8 0.1087, H15 0.1089, C16 0.1545

Double bonds: C5=C19, C9=C10

C26 [C@@H]: H12, C24, C19 clockwise seen from C10

SMILES: OB(O)[C@H]1C=C[C@@H](C2CCC2)C=C1

Atoms in the order of the SMILES: O4, B18, O3, C21, C9, C10, C26, C24, C7, C27, C16, C19, C5


20
C9H9FO
C -0.0426 0.0102 0.0447
H -0.2785 -0.1583 -0.1353
C -0.1665 0.1598 -0.1004
C -0.1190 -0.0963 -0.0028
F -0.3363 0.0717 -0.2366
C 0.0660 -0.0128 0.1457
C 0.2004 -0.0435 0.0867
H 0.3302 -0.0745 -0.0763
C 0.2299 -0.0517 -0.0430
H 0.0394 -0.0955 0.2119
H 0.0774 0.0749 0.2099
C -0.2402 0.0516 -0.1448
H -0.1003 -0.1960 0.0346
O 0.2913 -0.0625 0.1870
H 0.1537 -0.0356 -0.1174
H 0.3769 -0.0821 0.1480
C -0.0676 0.1379 -0.0052
C -0.2185 -0.0767 -0.0979
H -0.1870 0.2583 -0.1395
H -0.0088 0.2213 0.0305

Bonds of each atom but hydrogen, with their lengths:
C1: C4 0.1394, C6 0.1501, C17 0.1394
C3: C12 0.1382, C17 0.1390, H19 0.1079
C4: C1 0.1394, H13 0.1081, C18 0.1390
F5: C12 0.1344
C6: C1 0.1501, C7 0.1500, H10 0.1092, H11 0.1093
C7: C6 0.1500, C9 0.1333, O14 0.1367
C9: C7 0.1333, H8 0.1081, H15 0.1077
C12: C3 0.1382, F5 0.1344, C18 0.1383
O14: C7 0.1367, H16 0.0961
C17: C1 0.1394, C3 0.1390, H20 0.1081
C18: H2 0.1080, C4 0.1390, C12 0.1383

Double bond: C7=C9
Aromatic bonds: C1:C4, C1:C17, C3:C12, C3:C17, C4:C18, C12:C18

SMILES: C=C(O)Cc1ccc(F)cc1

Atoms in the order of the SMILES: C9, C7, O14, C6, C1, C4, C18, C12, F5, C3, C17


17
C3H8N2O3Si
H 0.1152 -0.0136 -0.3509
H -0.3140 -0.0665 0.2610
O -0.0139 -0.1305 0.2311
C -0.0219 -0.0620 0.1309
Si -0.2353 0.0555 0.2388
H 0.2901 -0.0430 -0.3310
N -0.1174 0.0317 0.1121
C 0.0803 -0.0133 -0.0908
H -0.3218 0.1631 0.1874
O 0.1845 -0.0595 -0.1607
H 0.1412 -0.1505 0.0477
H 0.2172 0.1104 -0.2755
H -0.1138 0.0823 0.0246
C 0.2022 0.0036 -0.2882
O 0.0055 0.0739 -0.1289
N 0.0723 -0.0797 0.0286
H -0.1704 0.0979 0.3636

Bonds of each atom but hydrogen, with their lengths:
O3: C4 0.1216
C4: O3 0.1216, N7 0.1351, N16 0.1402
Si5: H2 0.1469, N7 0.1747, H9 0.1473, H17 0.1469
N7: C4 0.1351, Si5 0.1747, H13 0.1011
C8: O10 0.1337, O15 0.1210, N16 0.1369
O10: C8 0.1337, C14 0.1434
C14: H1 0.1086, H6 0.1083, O10 0.1434, H12 0.1086
O15: C8 0.1210
N16: C4 0.1402, C8 0.1369, H11 0.1006

Double bonds: O3=C4, C8=O15

SMILES: COC(=O)NC(=O)N[SiH3]

Atoms in the order of the SMILES: C14, O10, C8, O15, N16, C4, O3, N7, Si5


28
C12H14OS
C -0.0335 -0.1143 0.0973
H -0.1326 0.0967 -0.0679
H 0.0167 -0.0072 0.2760
C -0.1258 0.1027 0.1495
H -0.2909 0.0800 0.0067
C 0.1273 0.0739 0.1173
C -0.0808 -0.0640 -0.3262
H 0.3570 0.2415 -0.0915
O 0.0337 -0.2142 0.1007
H 0.2723 -0.0101 0.2520
C -0.1635 -0.0976 0.0196
C -0.1858 0.0534 0.0169
C -0.0004 0.0168 0.1711
C -0.0562 -0.1189 -0.2074
C 0.3549 0.1139 0.0878
H 0.4602 0.1081 0.1100
H -0.0008 -0.0281 -0.3894
C -0.1620 -0.1704 -0.1148
H -0.1035 0.2092 0.1491
H -0.1963 0.0838 0.2305
C 0.3039 0.1837 -0.0178
H -0.2599 -0.1611 -0.1621
C 0.2535 0.0507 0.1649
H -0.1820 -0.0542 -0.3635
H -0.2402 -0.1434 0.0832
H -0.1445 -0.2764 -0.0952
H 0.0464 -0.1274 -0.1730
S 0.1332 0.1726 -0.0240

Bonds of each atom but hydrogen, with their lengths:
C1: O9 0.1204, C11 0.1524, C13 0.1540
C4: C12 0.1537, C13 0.1535, H19 0.1088, H20 0.1090
C6: C13 0.1499, C23 0.1369, S28 0.1725
C7: C14 0.1332, H17 0.1081, H24 0.1083
O9: C1 0.1204
C11: C1 0.1524, C12 0.1527, C18 0.1529, H25 0.1097
C12: H2 0.1091, C4 0.1537, H5 0.1089, C11 0.1527
C13: C1 0.1540, H3 0.1090, C4 0.1535, C6 0.1499
C14: C7 0.1332, C18 0.1497, H27 0.1085
C15: H16 0.1078, C21 0.1365, C23 0.1422
C18: C11 0.1529, C14 0.1497, H22 0.1091, H26 0.1092
C21: H8 0.1077, C15 0.1365, S28 0.1712
C23: C6 0.1369, H10 0.1079, C15 0.1422
S28: C6 0.1725, C21 0.1712

Double bonds: C1=O9, C7=C14
Aromatic bonds: C6:C23, C6:S28, C15:C21, C15:C23, C21:S28

C13 [C@H]: H3, C6, C1 anticlockwise seen from C4

SMILES: C=CC[C@@H]1CC[C@H](c2cccs2)C1=O

Atoms in the order of the SMILES: C7, C14, C18, C11, C12, C4, C13, C6, C23, C15, C21, S28, C1, O9


16
C3H6O6S
H 0.2935 0.1530 -0.0257
H -0.1052 -0.0567 -0.1247
H 0.1911 0.2360 -0.1450
C -0.1319 0.0223 -0.0552
O -0.1474 -0.2536 -0.0252
C 0.0966 0.0768 -0.0431
O 0.1261 -0.0403 -0.0380
H 0.0692 -0.1606 0.0782
O -0.2178 -0.2182 0.2096
H -0.2207 0.0762 -0.0857
O 0.0109 -0.1934 0.1499
O -0.1568 -0.0309 0.0736
C 0.1939 0.1901 -0.0464
O -0.0303 0.1207 -0.0482
S -0.1360 -0.1873 0.0997
H 0.1648 0.2656 0.0262

Bonds of each atom but hydrogen, with their lengths:
C4: H2 0.1086, H10 0.1083, O12 0.1416, O14 0.1416
O5: S15 0.1419
C6: O7 0.1209, C13 0.1494, O14 0.1344
O7: C6 0.1209
O9: S15 0.1404
O11: H8 0.0981, S15 0.1554
O12: C4 0.1416, S15 0.1599
C13: H1 0.1083, H3 0.1088, C6 0.1494, H16 0.1087
O14: C4 0.1416, C6 0.1344
S15: O5 0.1419, O9 0.1404, O11 0.1554, O12 0.1599

Double bonds: O5=S15, C6=O7, O9=S15

SMILES: CC(=O)OCOS(=O)(=O)O

Atoms in the order of the SMILES: C13, C6, O7, O14, C4, O12, S15, O9, O5, O11